Bond strengths of NCOC(=O)c1cccc(C=O)c1 (computed, gas phase, 298.15 K, from a machine-learned potential, ±0.6 kcal/mol):

bond: radicals formed, bond dissociation enthalpy (kcal/mol)
C-O: [CH2]N + [O]C(=O)c1cccc(C=O)c1, 89.6
C-H: NCOC(=O)c1cccc([C]=O)c1 + [H], 91.2
C-N: [NH2] + [CH2]OC(=O)c1cccc(C=O)c1, 92.1
C-H: N[CH]OC(=O)c1cccc(C=O)c1 + [H], 98.2
C-C: NCOC(=O)c1c[c]ccc1 + [CH]=O, 98.9
C-O: NC[O] + O=[C]c1cccc(C=O)c1, 101.8
N-H: [NH]COC(=O)c1cccc(C=O)c1 + [H], 105.2
C-C: NCO[C]=O + O=Cc1c[c]ccc1, 107.6
C-H: NCOC(=O)c1c[c]cc(C=O)c1 + [H], 113.1
C-H: NCOC(=O)c1[c]ccc(C=O)c1 + [H], 113.9
C-H: NCOC(=O)c1[c]c(C=O)ccc1 + [H], 114.5
C-H: NCOC(=O)c1cc[c]c(C=O)c1 + [H], 115.1